Calculated tautomeric equilibria (gas phase, 298.15 K, ±0.5 kcal/mol)

| tautomer A | tautomer B | ΔH (A to B) (kcal/mol) | ΔG (A to B) (kcal/mol) |
| --- | --- | --- | --- |
| COCC1C(=O)NC(=O)C1C#N | COCC1C(O)=NC(=O)C1C#N | 15.8 | 15.8 |
| COCC1C(=O)NC(=O)C1C#N | COCc1c(O)[nH]c(O)c1C#N | 24.1 | 23.4 |
| COCC1C(=O)NC(=O)C1C#N | COCC1=C(O)N=C(O)C1C#N | 32.6 | 32.3 |
| COCC1C(=O)NC(=O)C1C#N | COCC1=C(O)NC(=O)C1C#N | 20.4 | 19.7 |
| C#CC(O)C(=O)OCNC(C)=O | C#CC(=O)C(O)OCNC(C)=O | 12.8 | 14.3 |
| C#CC(O)C(=O)OCNC(C)=O | C#CC(O)C(=O)OCNC(=C)O | 24.5 | 25.6 |
| C#CC(O)C(=O)OCNC(C)=O | C#CC(O)=C(O)OCN=C(C)O | 34.4 | 34.8 |
| C#CC(O)C(=O)OCNC(C)=O | C#CC(O)=C(O)OCNC(C)=O | 21.0 | 20.8 |
| CS(=O)(=O)c1ccc(C(=O)O)[nH]1 | CS(=O)(=O)C1=NC(=C(O)O)C=C1 | 25.6 | 25.8 |
| CS(=O)(=O)c1ccc(C(=O)O)[nH]1 | CS(=O)(=O)C1=NC(C(=O)O)C=C1 | 24.3 | 24.0 |
| CC(=O)Oc1cccc2cc(CN)[nH]c12 | C=C(O)Oc1cccc2cc(CN)[nH]c12 | 25.1 | 25.5 |
| CC(=O)CNC(=S)NBr | CC(=O)CNC(S)=NBr | 6.3 | 6.0 |
| CC(=O)CNC(=S)NBr | C=C(O)CNC(=S)NBr | 13.9 | 14.7 |
| CC(=O)CNC(=S)NBr | CC(O)=CN=C(S)NBr | 17.2 | 17.6 |
| CC(=O)CNC(=S)NBr | CC(O)=CNC(=S)NBr | 9.8 | 10.1 |
| CC(=O)NC1CCCC(O)N1 | C=C(O)NC1CCCC(O)N1 | 24.7 | 25.8 |
| Cc1cnccc1C(N)=O | Cc1cnccc1C(=N)O | 11.8 | 12.1 |
| CCN(C=O)CC(=O)OC | CCN(C=O)C=C(O)OC | 20.2 | 20.9 |
| NC(=O)CC=CBr | NC(O)=CC=CBr | 17.2 | 17.0 |
| NC(=O)CC=CBr | N=C(O)CC=CBr | 12.2 | 12.0 |
| O=[N+]([O-])c1cc2ccc(S)cc2o1 | O=[N+]([O-])c1cc2c(o1)CC(=S)C=C2 | 21.3 | 21.4 |
| CN(C)CC(=S)c1cccs1 | CN(C)C=C(S)c1cccs1 | 0.5 | 0.2 |